Conformers (calculated, gas phase, atoms numbered as in the SMILES, hydrogens last, from a machine-learned potential, ±0.004 eV)

N[C@@]12COCO[C@@H]1[C@H]([N+](=O)[O-])[C@H](C(=O)c1nnco1)C2:

conformer: shape | relative energy (eV)
1: H21-N1-C2-C3 -51°; C7-C8-N9-O10 76°; C8-C12-C13-O14 -127°; C12-C13-C15-N16 6°; N1 on C2 equatorial; C20 on C2 axial; C8 on C7 equatorial | 0.000
2: H21-N1-C2-C3 177°; C7-C8-N9-O10 75°; C8-C12-C13-O14 -127°; C12-C13-C15-N16 5°; N1 on C2 equatorial; C20 on C2 axial; C8 on C7 equatorial | 0.121
3: H21-N1-C2-C3 -50°; C7-C8-N9-O10 83°; C8-C12-C13-O14 -139°; C12-C13-C15-N16 4° | 0.149
4: H21-N1-C2-C3 69°; C7-C8-N9-O10 -94°; C8-C12-C13-O14 51°; C12-C13-C15-N16 -13°; N1 on C2 equatorial; C20 on C2 axial; C8 on C7 equatorial | 0.170
5: H21-N1-C2-C3 61°; C7-C8-N9-O10 90°; C8-C12-C13-O14 15°; C12-C13-C15-N16 -9° | 0.227

N[C@@]12CSC[C@@H]1SC[C@@H]2Oc1cccnn1:

1: H17-N1-C2-C3 70°; C8-C9-O10-C11 76°; C9-O10-C11-C12 178° | 0.000
2: H17-N1-C2-C3 -166°; C8-C9-O10-C11 80°; C9-O10-C11-C12 175° | 0.039
3: H17-N1-C2-C3 -170°; C8-C9-O10-C11 80°; C9-O10-C11-C12 176° | 0.045
4: H17-N1-C2-C3 -57°; C8-C9-O10-C11 146°; C9-O10-C11-C12 172° | 0.046
5: H17-N1-C2-C3 -165°; C8-C9-O10-C11 147°; C9-O10-C11-C12 177° | 0.081

N[C@@]12CSC[C@H]1SC[C@@H]2Oc1cccnn1:

1: H17-N1-C2-C3 -153°; C8-C9-O10-C11 79°; C9-O10-C11-C12 180° | 0.000
2: H17-N1-C2-C3 -150°; C8-C9-O10-C11 152°; C9-O10-C11-C12 -175° | 0.025
3: H17-N1-C2-C3 -167°; C8-C9-O10-C11 79°; C9-O10-C11-C12 179° | 0.078
4: H17-N1-C2-C3 -168°; C8-C9-O10-C11 151°; C9-O10-C11-C12 -177° | 0.090

N[C@@]12OCC[C@@H]1OCN[C@H]1CC([N+](=O)[O-])([N+](=O)[O-])CC[C@H]12:

1: H22-N1-C2-O3 54°; C11-C12-N13-O14 108°; C11-C12-N16-O17 -18° | 0.000
2: H22-N1-C2-O3 62°; C11-C12-N13-O14 -63°; C11-C12-N16-O17 -19°; N9 on C10 axial; N13 on C12 axial; N16 on C12 equatorial; C2 on C21 equatorial | 0.085
3: H22-N1-C2-O3 -77°; C11-C12-N13-O14 103°; C11-C12-N16-O17 -180°; N9 on C10 equatorial; N13 on C12 equatorial; N16 on C12 axial; C2 on C21 axial | 0.123
4: H22-N1-C2-O3 -159°; C11-C12-N13-O14 106°; C11-C12-N16-O17 177°; N9 on C10 equatorial; N13 on C12 equatorial; N16 on C12 axial; C2 on C21 axial | 0.129

N[C@@]12OCC[C@H]1OCN[C@@H]1CC([N+](=O)[O-])([N+](=O)[O-])CC[C@@H]12:

1: H22-N1-C2-O3 44°; C11-C12-N13-O14 41°; C11-C12-N16-O17 -138°; N9 on C10 axial; N13 on C12 equatorial; N16 on C12 axial; C2 on C21 equatorial | 0.000
2: H22-N1-C2-O3 -150°; C11-C12-N13-O14 -141°; C11-C12-N16-O17 41°; N9 on C10 axial; N13 on C12 equatorial; N16 on C12 axial; C2 on C21 equatorial; hydrogen bond N9-H···O17 2.22 Å | 0.061
3: H22-N1-C2-O3 -71°; C11-C12-N13-O14 95°; C11-C12-N16-O17 -7° | 0.249
4: H22-N1-C2-O3 47°; C11-C12-N13-O14 128°; C11-C12-N16-O17 159° | 0.256

N[C@@]12SCC[C@@H]1CCSC[C@H]2OC(F)(F)F:

1: H17-N1-C2-S3 65°; C10-C11-O12-C13 -95°; C11-O12-C13-F14 60° | 0.000
2: H17-N1-C2-S3 55°; C10-C11-O12-C13 -98°; C11-O12-C13-F14 -62° | 0.054